**Reaction enthalpies from bond strengths (computed, gas phase, 298.15 K, bond dissociation enthalpies in kJ/mol, machine-learned potential, ±2 kJ/mol)**

C=CCSCC(=O)OC + S -> COC(=O)CSCS + C=C; broken C-C in C=CCSCC(=O)OC 400.7, S-H in S 380.5; formed C-S in COC(=O)CSCS 286.8, C-H in C=C 462.1; ΔH 781.2 - 748.9 = 32.3 kJ/mol

C=CCSCC(N)=O + N -> C=CN + CSCC(N)=O; broken C-C in C=CCSCC(N)=O 399.5, N-H in N 448.6; formed C-N in C=CN 427.3, C-H in CSCC(N)=O 396.9; ΔH 848.1 - 824.2 = 23.9 kJ/mol